**Computed vibrations (gas phase, harmonic)**

NCONc1nc(S(N)(=O)=O)ns1, C3H7N5O3S2:

Harmonic vibrations (cm^-1): 29, 43, 60, 80, 118, 146, 185, 242, 256, 287, 327, 357, 375, 422, 455, 488, 515, 539, 581, 587, 641, 672, 714, 722, 752, 794, 823, 895, 899, 944, 962, 1088, 1100, 1173, 1211, 1282, 1300, 1317, 1390, 1404, 1421, 1439, 1474, 1501, 1563, 1600, 1673, 3079, 3150, 3537, 3539, 3541, 3639, 3652
Zero-point energy: 3.780 eV
Entropy at 298.15 K (vibrations below 60 cm^-1 counted as 60): 483.3 J/(mol K)
Rotational constants (GHz): 1.849, 0.284, 0.264

CC[C@@H]1CC[C@H](N(C)C)C1=O, C9H17NO:

Harmonic vibrations (cm^-1): 39, 60, 104, 151, 161, 197, 236, 247, 248, 312, 347, 362, 398, 418, 455, 543, 579, 632, 676, 781, 810, 857, 889, 925, 942, 965, 1006, 1019, 1059, 1071, 1081, 1108, 1124, 1152, 1180, 1193, 1201, 1215, 1238, 1274, 1294, 1302, 1321, 1329, 1343, 1357, 1365, 1380, 1417, 1444, 1475, 1490, 1494, 1500, 1503, 1505, 1508, 1514, 1518, 1526, 1792, 2948, 2953, 2979, 3014, 3034, 3037, 3047, 3056, 3082, 3090, 3092, 3110, 3112, 3116, 3126, 3139, 3153
Zero-point energy: 6.864 eV
Entropy at 298.15 K (vibrations below 60 cm^-1 counted as 60): 446.0 J/(mol K)
Rotational constants (GHz): 1.616, 0.787, 0.704

CP(C)[C@@H]1CC[C@@H]2CCO[C@@]3(P(C)C)[C@@H](Cl)C[C@]23S1, C14H25ClOP2S:

Harmonic vibrations (cm^-1): 45, 56, 66, 81, 114, 128, 144, 163, 171, 188, 202, 205, 218, 226, 229, 238, 255, 267, 285, 288, 299, 305, 328, 341, 344, 353, 385, 405, 448, 469, 501, 529, 544, 617, 637, 659, 684, 692, 701, 712, 715, 729, 765, 804, 828, 843, 845, 859, 869, 880, 900, 903, 911, 925, 937, 954, 968, 971, 1007, 1013, 1022, 1040, 1052, 1096, 1109, 1136, 1140, 1178, 1186, 1199, 1205, 1212, 1242, 1256, 1261, 1275, 1294, 1309, 1314, 1326, 1328, 1339, 1343, 1345, 1359, 1392, 1407, 1462, 1462, 1468, 1472, 1475, 1478, 1482, 1484, 1485, 1489, 1490, 1506, 1512, 1516, 3012, 3025, 3026, 3029, 3032, 3038, 3041, 3041, 3047, 3048, 3052, 3080, 3099, 3101, 3107, 3117, 3117, 3118, 3122, 3123, 3126, 3129, 3145, 3154, 3204
Zero-point energy: 10.069 eV
Entropy at 298.15 K (vibrations below 60 cm^-1 counted as 60): 621.9 J/(mol K)
Rotational constants (GHz): 0.481, 0.196, 0.175

Cc1cc2c(S(=O)(=O)NC3CCCC3)cccc2cc1O, C16H19NO3S:

Harmonic vibrations (cm^-1): 18, 26, 38, 49, 75, 116, 120, 128, 148, 157, 198, 232, 256, 286, 297, 301, 319, 320, 355, 387, 392, 427, 439, 443, 492, 496, 536, 546, 567, 583, 616, 625, 666, 676, 691, 708, 762, 773, 787, 800, 840, 857, 865, 892, 899, 905, 915, 945, 972, 980, 987, 994, 998, 1030, 1064, 1067, 1084, 1110, 1136, 1147, 1176, 1181, 1193, 1207, 1216, 1220, 1238, 1260, 1279, 1280, 1301, 1318, 1320, 1338, 1344, 1346, 1360, 1378, 1403, 1405, 1418, 1422, 1431, 1470, 1486, 1491, 1501, 1502, 1502, 1504, 1527, 1563, 1621, 1646, 1684, 3026, 3039, 3045, 3052, 3056, 3071, 3096, 3102, 3110, 3115, 3126, 3138, 3160, 3177, 3201, 3219, 3224, 3544, 3836
Zero-point energy: 8.952 eV
Entropy at 298.15 K (vibrations below 60 cm^-1 counted as 60): 592.0 J/(mol K)
Rotational constants (GHz): 0.400, 0.202, 0.189

N#CCC[C@@](O)(C#N)CO, C6H8N2O2:

Harmonic vibrations (cm^-1): 31, 96, 113, 146, 164, 198, 262, 286, 337, 366, 377, 411, 456, 544, 563, 602, 626, 730, 828, 892, 916, 980, 1037, 1085, 1117, 1127, 1146, 1222, 1280, 1296, 1378, 1379, 1387, 1408, 1426, 1482, 1493, 1497, 2278, 2297, 3067, 3071, 3075, 3115, 3126, 3139, 3751, 3828
Zero-point energy: 3.808 eV
Entropy at 298.15 K (vibrations below 60 cm^-1 counted as 60): 420.8 J/(mol K)
Rotational constants (GHz): 1.740, 0.989, 0.888

CS[C@@]1(N(C)C)C[C@@H]2[C@H](F)CC[C@@H]3C[C@@H](F)CCCC[C@@]32S1, C17H29F2NS2:

Harmonic vibrations (cm^-1): 50, 58, 74, 83, 88, 99, 119, 144, 153, 155, 164, 184, 192, 206, 218, 221, 235, 253, 277, 294, 305, 322, 333, 348, 358, 384, 409, 411, 419, 435, 448, 469, 492, 522, 550, 567, 571, 604, 620, 662, 702, 726, 750, 764, 790, 824, 833, 857, 888, 889, 903, 905, 948, 958, 971, 976, 982, 994, 1017, 1029, 1030, 1047, 1068, 1069, 1084, 1100, 1104, 1121, 1125, 1137, 1142, 1158, 1166, 1181, 1183, 1210, 1220, 1228, 1236, 1254, 1262, 1271, 1287, 1290, 1309, 1323, 1330, 1342, 1350, 1356, 1362, 1363, 1380, 1387, 1389, 1394, 1400, 1403, 1410, 1419, 1422, 1436, 1439, 1465, 1466, 1471, 1478, 1483, 1483, 1490, 1492, 1495, 1496, 1506, 1514, 1517, 1526, 1527, 2977, 2991, 3005, 3019, 3021, 3034, 3039, 3045, 3045, 3046, 3054, 3056, 3060, 3069, 3073, 3081, 3082, 3088, 3093, 3094, 3097, 3100, 3103, 3110, 3134, 3135, 3145, 3148, 3151
Zero-point energy: 12.144 eV
Entropy at 298.15 K (vibrations below 60 cm^-1 counted as 60): 645.0 J/(mol K)
Rotational constants (GHz): 0.374, 0.182, 0.160